Computed reaction enthalpies from bond strengths (gas phase, 298.15 K, bond dissociation enthalpies in kJ/mol, ±2 kJ/mol):

CC(=O)COC(=O)CC=O + CCl (chloromethane) → COC(=O)CC=O + CC(=O)CCl: ΔH 9 kJ/mol
  broken: O-C in CC(=O)COC(=O)CC=O 352, C-Cl in CCl (chloromethane) 350
  formed: O-C in COC(=O)CC=O 374, C-Cl in CC(=O)CCl 319

CCCNC(=O)OCC=O + ClCl (chlorine) → Cl (hydrogen chloride) + O=CCOC(=O)NCCCCl: ΔH -128 kJ/mol
  broken: H-C in CCCNC(=O)OCC=O 424, Cl-Cl in ClCl (chlorine) 242
  formed: H-Cl in Cl (hydrogen chloride) 431, C-Cl in O=CCOC(=O)NCCCCl 363

C#CC1CC(C=O)CCC1=O + Cl (hydrogen chloride) → C#CC1CC(C=O)C(Cl)CC1=O + [H][H] (hydrogen): ΔH 60 kJ/mol
  broken: C-H in C#CC1CC(C=O)CCC1=O 414, Cl-H in Cl (hydrogen chloride) 431
  formed: C-Cl in C#CC1CC(C=O)C(Cl)CC1=O 350, H-H in [H][H] (hydrogen) 435

NCCOC(=O)CC(F)(F)F + O (water) → O=C(CC(F)(F)F)OCCO + N (ammonia): ΔH 13 kJ/mol
  broken: C-N in NCCOC(=O)CC(F)(F)F 365, O-H in O (water) 496
  formed: C-O in O=C(CC(F)(F)F)OCCO 399, N-H in N (ammonia) 449